Deprotonation enthalpies of [N-]=[N+]=NC(=O)CC(=O)O (computed, gas phase, 298.15 K, ±2 kJ/mol)

| ion formed | atom | deprotonation enthalpy (kJ/mol) |
| --- | --- | --- |
| [N-]=[N+]=NC(=O)[CH-]C(=O)O | C | 1353.9 |
| [N-]=[N+]=NC(=O)CC(=O)[O-] | O | 1389.1 |